**Geometry, calculated (isolated molecules, Å, at the energy minimum)**

C[S@](=O)[C@H](Cc1cccs1)N=O, C7H9NO2S2:

21
C[S@](=O)[C@H](Cc1cccs1)N=O C7H9NO2S2
H 0.9183 1.4577 0.6453
N 0.4912 0.8636 2.5924
C 0.9285 -0.9045 -0.7882
H 1.7535 -0.4841 -4.1898
H -1.7648 1.9636 2.6355
C -1.8128 2.1763 1.5723
H 0.3354 -1.5149 1.1538
C 0.4318 0.6141 1.1375
H 1.9641 -0.8645 1.0954
C 0.2603 -1.5018 -2.9347
S 2.0760 -0.1142 -1.8008
C 0.0218 -1.6032 -1.5357
H -2.8328 2.4020 1.2719
C 0.9553 -0.7448 0.6978
S -1.3488 0.7132 0.6322
O 0.5835 -0.1472 3.2495
H -0.7903 -2.1591 -1.0904
C 1.3419 -0.7224 -3.2242
H -1.1520 3.0002 1.3080
O -2.0204 -0.4435 1.2605
H -0.3399 -1.9865 -3.6885

Rotational constants (GHz): 1.328, 0.465, 0.415

C[S@](=O)[C@@H](Cc1cccs1)N=O, C7H9NO2S2:

21
C[S@](=O)[C@@H](Cc1cccs1)N=O C7H9NO2S2
C 0.6821 -0.6993 -0.5863
S -0.0923 -0.9110 -2.1114
O -1.0672 -2.6309 2.6103
S -1.0353 0.7408 1.9526
C 0.2034 -1.4130 0.6368
H -1.8990 -0.8250 0.3344
H -2.3234 1.5653 0.1318
C -1.3099 1.7475 0.4865
H 2.2769 0.5161 0.1782
H 0.1240 -2.4871 0.4627
O 0.3796 0.9036 2.3542
H 0.8203 0.4530 -3.9171
H -1.2159 2.7774 0.8232
C 1.6906 0.2183 -0.6778
H -0.5719 1.5263 -0.2792
H 2.5777 1.4888 -2.2631
H 0.9313 -1.2676 1.4339
N -1.7899 -1.7751 2.1669
C -1.1469 -0.9220 1.1189
C 1.8359 0.7553 -1.9878
C 0.9298 0.2386 -2.8678

Rotational constants (GHz): 1.181, 0.525, 0.443

OB(O)C[SiH2]OC(F)(F)F, C2H6BF3O3Si:

16
OB(O)C[SiH2]OC(F)(F)F C2H6BF3O3Si
O -2.5591 -1.1072 1.2099
O 1.6556 -0.4221 -0.4459
B -1.7330 -0.4755 0.3316
H -3.1196 -1.7481 0.7665
H -1.0236 0.8924 1.8966
Si 1.0099 -0.0939 1.0775
F 2.0905 1.6638 -1.0536
F 0.6121 0.5439 -2.1408
C 1.7703 0.4255 -1.4508
C -0.7050 0.5697 0.9025
H -0.6441 1.4609 0.2720
O -1.8240 -0.8111 -0.9868
H -1.1866 -0.3658 -1.5467
F 2.6902 0.0190 -2.3084
H 1.0590 -1.4079 1.7268
H 1.9074 0.8566 1.7498

Rotational constants (GHz): 2.011, 0.685, 0.586

CCC(=O)N[C@H]1C[C@H]2CSCC[C@]2(N(C)c2cccc(NO)n2)C1, C17H26N4O2S:

50
CCC(=O)N[C@H]1C[C@H]2CSCC[C@]2(N(C)c2cccc(NO)n2)C1 C17H26N4O2S
H -3.2322 3.4595 2.3125
H -1.7795 -1.9862 -1.6113
C 1.4896 2.9609 -0.0768
C -1.5277 -0.0955 -0.7389
H 1.6542 3.3698 -2.1660
H 1.4544 3.9923 0.2423
H 0.0557 -0.2408 -3.2723
N 1.3286 2.2085 2.2247
O 1.4603 1.0585 3.0369
H 2.0249 2.8759 2.5320
S -0.4483 -2.4837 -4.0029
C 2.6219 -1.7449 -0.5026
H -2.8637 1.6870 4.0371
C -0.7654 -0.9329 -3.1148
C 1.5906 1.2554 -1.7668
C -1.4868 -0.7901 0.6358
H 0.9107 -4.2468 -3.2910
H 1.8179 0.3909 2.4227
H -1.4962 3.4988 1.9824
H -1.1333 1.6950 3.6771
H 2.4725 -2.0090 0.5504
C -2.4102 0.8904 2.1392
C -1.0105 -1.2055 -1.6466
H -2.4337 -1.3174 0.7551
H -2.1025 4.0126 3.5570
H 0.4688 -1.5578 1.2617
C 1.4435 1.9198 0.8572
C 1.4825 0.2991 -0.7725
H -0.6882 -2.8080 0.8455
H -1.6581 -0.5177 -3.5826
O -3.5039 0.8277 1.5946
C -2.1239 1.8680 3.2573
H 1.1394 -3.7894 -0.8662
C 1.5888 2.6051 -1.4051
H -0.4704 0.2647 2.1870
N -1.3704 0.1054 1.7660
H -0.5477 -3.7842 -1.3339
N 1.4634 -1.0841 -1.1083
H 1.7437 -2.7085 -3.0498
H 3.4734 -1.0704 -0.5639
C -2.2476 3.2999 2.7467
C -0.3276 -1.8173 0.5680
C 0.7972 -3.2296 -2.9173
C 0.3934 -3.2444 -1.4473
H -0.8951 0.7915 -0.7448
H 1.6700 0.9496 -2.7972
H -2.5400 0.2165 -0.9884
C 0.1847 -1.8306 -0.8953
H 2.8731 -2.6462 -1.0561
N 1.4598 0.6383 0.5299

Rotational constants (GHz): 0.360, 0.173, 0.148

CCC(=O)N[C@H]1C[C@H]2CSCC[C@@]2(N(C)c2cccc(NO)n2)C1, C17H26N4O2S:

50
CCC(=O)N[C@H]1C[C@H]2CSCC[C@@]2(N(C)c2cccc(NO)n2)C1 C17H26N4O2S
H -0.5868 -0.4807 4.0741
C -0.1735 -1.0417 3.2384
H 1.1133 2.8143 0.1935
H 4.3210 0.5972 -2.3935
H 1.3552 -1.9379 -0.0486
C -0.5292 2.6466 1.3321
H -3.2209 -2.4117 0.6097
C -2.7563 2.4358 2.1355
H 0.7413 5.2260 0.7424
C -0.5173 -3.0355 1.2062
H -3.7169 2.8626 2.3885
S -2.1215 -3.9689 -0.8642
C -0.5238 -3.9609 -0.0006
H -0.1582 -2.0920 3.5164
H 1.3387 -0.4632 0.9266
H 0.2670 -3.6925 -0.7020
N -0.3034 1.3425 1.4864
H -0.5277 -1.9998 -2.0055
H -3.4761 -2.0624 -1.0985
H 4.5385 2.1557 -4.3019
H -2.1371 -0.3383 -0.0432
C -2.7249 -2.3355 -0.3579
N 1.4630 -0.1568 -1.9829
H 0.0965 0.7135 -0.7503
C -0.5935 -1.5403 0.8503
H -0.3449 -4.9859 0.3176
C -2.5407 1.0678 2.2774
H 0.4016 -3.2207 1.7656
H 3.2769 0.0556 -3.6980
N 0.5768 3.3556 0.8711
H 2.7964 2.4389 -4.3078
H -1.8872 4.3094 1.5012
C 3.6485 2.1906 -3.6768
H 3.7647 2.9828 -2.9420
H -1.3834 -0.4845 -2.3063
O 2.1192 1.8872 -1.2616
O 0.2078 4.5838 0.2694
C -1.6367 -1.2801 -0.2818
N -1.0390 -0.8346 2.0767
C -1.2922 0.5679 1.9294
C 0.3862 -0.2964 -1.0282
H -1.3565 -3.2883 1.8572
C 2.2815 0.9202 -1.9968
C -1.7483 3.2516 1.6499
C 0.7559 -1.0687 0.2384
H -3.3063 0.3939 2.6299
C -0.8270 -1.0476 -1.5572
C 3.4345 0.8576 -2.9756
H 0.8540 -0.6971 3.0736
H 1.6911 -0.9352 -2.5764

Rotational constants (GHz): 0.259, 0.190, 0.127

CCC(=O)N[C@H]1C[C@@H]2CSCC[C@@]2(N(C)c2cccc(NO)n2)C1, C17H26N4O2S:

50
CCC(=O)N[C@H]1C[C@@H]2CSCC[C@@]2(N(C)c2cccc(NO)n2)C1 C17H26N4O2S
H 1.9035 -1.7842 2.8760
H -0.6287 -4.7214 -2.4449
C 1.8370 -3.2310 1.2666
C -1.5116 -0.6459 2.8021
C -0.1735 1.0305 1.5764
H -0.8067 2.5380 -4.2379
H 3.2810 1.6284 1.7833
H -0.9819 -2.3176 -1.8770
H -1.4606 -1.6662 3.1764
H -1.8613 0.5438 0.2305
H 2.1123 1.3763 -0.8860
H -0.1002 2.7920 4.5762
H 0.1501 1.0570 4.3560
H 2.4017 0.2784 2.5055
H 0.1837 1.3145 -5.0108
H -2.3224 -0.5974 2.0680
C 1.1689 -3.6229 0.1177
H 1.4952 -4.4561 -0.4816
H 0.0556 2.3039 -2.2218
H -0.5632 3.0508 2.1517
C -0.7533 1.4736 -4.4724
N -0.4036 -1.8412 0.4473
C -0.6609 0.6651 -3.1946
H -1.8716 -0.0230 -5.5375
C 0.2866 -1.4355 1.5127
N -0.7252 -3.1715 -1.3837
H -0.1718 -0.3731 -1.0739
C -0.9429 1.1279 0.2446
C 0.2248 2.0277 3.8706
C -1.9294 1.0426 -5.3334
H -2.8735 1.2342 -4.8258
N -0.1525 1.3257 -2.1239
C 2.3117 1.3062 2.1652
H 2.7046 -3.7842 1.5988
C -0.6343 2.0640 2.6117
S 1.9721 2.4070 3.5677
C 0.0472 -2.8795 -0.2545
O -0.0211 -3.9932 -2.2985
N -0.2012 -0.3021 2.2411
C 0.0345 0.6611 -0.8533
C 1.4548 0.7824 -0.2505
H 1.9056 -0.2060 -0.1512
H -1.2057 2.1768 0.0762
O -0.9952 -0.5126 -3.1520
H 1.1410 2.5223 0.9111
H -1.9312 1.5839 -6.2775
H -1.7493 0.0028 3.6417
C 1.2385 1.4492 1.1089
C 1.4044 -2.1178 1.9797
H -1.6818 1.9161 2.8788

Rotational constants (GHz): 0.298, 0.172, 0.127